Isomers of C58 with a closed shell (from a machine-learned potential, ±17 kJ/mol), calculated

| cage | pairs of pentagons that share an edge | roundness (shortest over longest axis) | energy above the lowest C58 cage with a closed shell (kJ/mol) |
| --- | --- | --- | --- |
| C58 no. 1147 | 5 | 0.80 | 111 |
| C58 no. 1127 | 6 | 0.76 | 206 |
| C58 no. 482 | 7 | 0.72 | 288 |
| C58 no. 671 | 8 | 0.75 | 396 |
| C58 no. 643 | 8 | 0.72 | 420 |
| C58 no. 542 | 8 | 0.68 | 474 |
| C58 no. 454 | 9 | 0.67 | 489 |
| C58 no. 413 | 9 | 0.69 | 506 |
| C58 no. 310 | 9 | 0.63 | 532 |
| C58 no. 762 | 10 | 0.61 | 557 |
| C58 no. 60 | 12 | 0.58 | 734 |
| C58 no. 240 | 11 | 0.56 | 846 |